## Calculated reaction thermochemistry (isolated molecules, 298.15 K, ±4 kJ/mol)

reaction: reaction enthalpy (kJ/mol) | ΔG (kJ/mol)
CSC1CN(SC)CCO1 + chlorine (ClCl) ⇌ CSC1OCCN(SC)C1Cl + hydrogen chloride (Cl): -139.4 | -138.0
CSC1CN(SC)CCO1 + chlorine (ClCl) ⇌ CSC1CN(SCCl)CCO1 + hydrogen chloride (Cl): -116.4 | -113.3
CSC1CN(SC)CCO1 + hydrogen peroxide (OO) ⇌ CSN1CCOC(S(C)=O)C1 + water (O): -209.9 | -202.9
NCC(C(=O)NCC(F)(F)F)C(F)(F)F + methane (C) ⇌ CC(C(=O)NCC(F)(F)F)C(F)(F)F + methylamine (CN): 25.1 | 13.1
NCC(C(=O)NCC(F)(F)F)C(F)(F)F + water (O) ⇌ NCC(C(=O)O)C(F)(F)F + NCC(F)(F)F: 23.6 | 16.6
NCC(C(=O)NCC(F)(F)F)C(F)(F)F + chlorine (ClCl) ⇌ NC(Cl)C(C(=O)NCC(F)(F)F)C(F)(F)F + hydrogen chloride (Cl): -125.5 | -122.5
NCC(C(=O)NCC(F)(F)F)C(F)(F)F + methane (C) ⇌ CC(F)(F)F + NCCC(=O)NCC(F)(F)F: -10.2 | -20.1
CN(C)c1nccc(OC(F)(F)F)n1 + chlorine (ClCl) ⇌ CN(CCl)c1nccc(OC(F)(F)F)n1 + hydrogen chloride (Cl): -131.4 | -124.5
CN(C)c1nccc(OC(F)(F)F)n1 + nitric acid (O[N+](=O)[O-]) ⇌ CN(C)c1ncc([N+](=O)[O-])c(OC(F)(F)F)n1 + water (O): -95.4 | -90.0
CN(C)c1nccc(OC(F)(F)F)n1 + chlorine (ClCl) ⇌ CN(C)c1ncc(Cl)c(OC(F)(F)F)n1 + hydrogen chloride (Cl): -104.2 | -102.1
CN(C)c1nccc(OC(F)(F)F)n1 + nitric acid (O[N+](=O)[O-]) ⇌ CN(C)c1nc(OC(F)(F)F)cc([N+](=O)[O-])n1 + water (O): -114.3 | -108.6
O=C(O)c1cccc2ccc(O)cc12 + nitric acid (O[N+](=O)[O-]) ⇌ O=C(O)c1cccc2ccc(O)c([N+](=O)[O-])c12 + water (O): -105.4 | -95.3
O=C(O)c1cccc2ccc(O)cc12 + methylamine (CN) ⇌ CNC(=O)c1cccc2ccc(O)cc12 + water (O): -26.5 | -24.3
O=C(O)c1cccc2ccc(O)cc12 + nitric acid (O[N+](=O)[O-]) ⇌ O=C(O)c1c([N+](=O)[O-])ccc2ccc(O)cc12 + water (O): -99.9 | -93.5
O=C(O)c1cccc2ccc(O)cc12 + methanol (CO) ⇌ COC(=O)c1cccc2ccc(O)cc12 + water (O): -19.7 | -14.5